Tautomeric equilibria (calculated, isolated molecules, 298.15 K, ±2 kJ/mol)

tautomer A: tautomer B, ΔH (A to B) (kJ/mol), ΔG (A to B) (kJ/mol)
C#CCOC(O)C(=O)C(=N)O: C#CCOC(=O)C(O)C(N)=O, -118.7, -119.2
C#CCOC(=O)C(=O)C(N)O: C#CCOC(=O)C(O)C(N)=O, -90.3, -86.1
C#CCOC(O)C(=O)C(N)=O: C#CCOC(=O)C(O)C(N)=O, -64.8, -63.5
C#CCOC(O)=C(O)C(N)=O: C#CCOC(=O)C(O)C(N)=O, -53.6, -53.0
COCN=C(O)OCS(C)(=O)=O: COCNC(=O)OCS(C)(=O)=O, -79.6, -80.0
Cc1cccc(C(O)=NCCl)c1: Cc1cccc(C(=O)NCCl)c1, -50.2, -51.2
Cc1cc(CN)[nH]n1: Cc1cc(CN)n[nH]1, 5.5, 3.2
CN(C)c1cccc(N=C(O)CCO)c1: CN(C)c1cccc(NC(=O)CCO)c1, -44.3, -45.3
CN(C)c1cccc(NC(O)=CCO)c1: CN(C)c1cccc(NC(=O)CCO)c1, -95.2, -95.8
C=COC(S)C=CC=C(O)O: C=COC(S)C=CCC(=O)O, -81.2, -85.7